Interaction energies, calculated (gas phase, molecules kept rigid in the shapes that they have in contact, zero with the same shapes far apart, machine-learned potential, ±0.4 kJ/mol):

**C[NH3+] and N#N, H···N**

distance (Å)	interaction energy (kJ/mol)
1.67	-7
1.87	-19
2.07	-22
2.27	-20
2.47	-18
2.77	-14
3.07	-10
3.57	-7
4.07	-5
5.07	-3
6.07	-1
8.07	-1

**CN(C)CN and c1ccoc1, N···C**

distance (Å)	interaction energy (kJ/mol)
2.99	-7
3.19	-17
3.39	-19
3.59	-18
3.79	-15
4.09	-11
4.39	-8
4.89	-5
5.39	-3
6.39	-1
7.39	0
9.39	0

**NCCCCN and FC(F)F, N···H**

distance (Å)	interaction energy (kJ/mol)
1.90	-10
2.10	-20
2.30	-23
2.50	-21
2.70	-19
3.00	-15
3.30	-11
3.80	-7
4.30	-5
5.30	-2
6.30	-1
8.30	0

**COCCCl and NC=O, O···H**

distance (Å)	interaction energy (kJ/mol)
1.56	-16
1.76	-33
1.96	-37
2.16	-35
2.36	-31
2.66	-25
2.96	-19
3.46	-13
3.96	-8
4.96	-4
5.96	-2
7.96	-1

**ClC(Cl)Cl and O=S=O, Cl···S**

distance (Å)	interaction energy (kJ/mol)
3.04	-5
3.24	-12
3.44	-14
3.64	-13
3.84	-11
4.14	-9
4.44	-6
4.94	-4
5.44	-2
6.44	-1
7.44	0
9.44	0

**NN and NN, N···N**

distance (Å)	interaction energy (kJ/mol)
2.54	-9
2.74	-25
2.94	-28
3.14	-26
3.34	-23
3.64	-17
3.94	-12
4.44	-7
4.94	-4
5.94	-2
6.94	-1
8.94	0